## Computed enthalpies of homolysis (isolated molecules, 298.15 K, ±2 kJ/mol)

### COc1ccnc2c(Cl)cc(OC(F)(F)F)nc12

bond,radicals formed,enthalpy of homolysis (kJ/mol)
C-O,[CH3] + [O]c1ccnc2c(Cl)cc(OC(F)(F)F)nc12,293
C-O,COc1ccnc2c(Cl)cc([O])nc12 + F[C](F)F,363
C-Cl,COc1ccnc2[c]cc(OC(F)(F)F)nc12 + [Cl],406
C-H,[CH2]Oc1ccnc2c(Cl)cc(OC(F)(F)F)nc12 + [H],414
C-O,C[O] + FC(F)(F)Oc1cc(Cl)c2ncc[c]c2n1,436
C-H,COc1c[c]nc2c(Cl)cc(OC(F)(F)F)nc12 + [H],447
C-O,COc1ccnc2c(Cl)c[c]nc12 + [O]C(F)(F)F,458
C-H,COc1[c]cnc2c(Cl)cc(OC(F)(F)F)nc12 + [H],476
C-H,COc1ccnc2c(Cl)[c]c(OC(F)(F)F)nc12 + [H],487
C-F,COc1ccnc2c(Cl)cc(O[C](F)F)nc12 + [F],530

### CC(=O)NCOCC(F)F

bond,radicals formed,enthalpy of homolysis (kJ/mol)
C-O,[CH2]NC(C)=O + [O]CC(F)F,350
C-O,CC(=O)NC[O] + [CH2]C(F)F,363
C-C,[CH3] + O=[C]NCOCC(F)F,373
C-C,[CH2]OCNC(C)=O + F[CH]F,387
C-H,CC(=O)NCO[CH]C(F)F + [H],402
C-H,CC(=O)N[CH]OCC(F)F + [H],402
C-N,C[C]=O + [NH]COCC(F)F,405
C-N,CC([NH])=O + [CH2]OCC(F)F,406
C-H,[CH2]C(=O)NCOCC(F)F + [H],412
C-H,CC(=O)NCOC[C](F)F + [H],428
N-H,CC(=O)[N]COCC(F)F + [H],458
C-F,CC(=O)NCOC[CH]F + [F],505

### CC(=O)NN1CCC(S)CC1

bond,radicals formed,enthalpy of homolysis (kJ/mol)
N-N,CC([NH])=O + SC1CC[N]CC1,298
C-S,CC(=O)NN1CC[CH]CC1 + [SH],308
C-N,C[C]=O + [NH]N1CCC(S)CC1,313
N-H,CC(=O)[N]N1CCC(S)CC1 + [H],349
S-H,CC(=O)NN1CCC([S])CC1 + [H],362
C-C,[CH3] + O=[C]NN1CCC(S)CC1,364
C-H,CC(=O)NN1CC[C](S)CC1 + [H],386
C-H,CC(=O)NN1[CH]CC(S)CC1 + [H],389
C-H,[CH2]C(=O)NN1CCC(S)CC1 + [H],411
C-H,CC(=O)NN1C[CH]C(S)CC1 + [H],414

### NC(C(=O)O)C(=O)OCCO

bond,radicals formed,enthalpy of homolysis (kJ/mol)
C-C,N[CH]C(=O)OCCO + O=[C]O,309
C-C,N[CH]C(=O)O + O=[C]OCCO,311
C-H,N[C](C(=O)O)C(=O)OCCO + [H],327
C-N,[NH2] + O=C(O)[CH]C(=O)OCCO,347
C-C,[CH2]OC(=O)C(N)C(=O)O + [CH2]O,381
C-H,NC(C(=O)O)C(=O)OC[CH]O + [H],394
C-O,NC(C([O])=O)C(=O)O + [CH2]CO,398
C-O,[CH2]COC(=O)C(N)C(=O)O + [OH],412
C-H,NC(C(=O)O)C(=O)O[CH]CO + [H],422
C-O,NC([C]=O)C(=O)O + [O]CCO,432
N-H,[NH]C(C(=O)O)C(=O)OCCO + [H],435
O-H,NC(C(=O)O)C(=O)OCC[O] + [H],459
C-O,NC([C]=O)C(=O)OCCO + [OH],470
O-H,NC(C([O])=O)C(=O)OCCO + [H],476

### O=c1ccn(Cl)cc1

bond,radicals formed,enthalpy of homolysis (kJ/mol)
Cl-N,O=C1C=C[N]C=C1 + [Cl],179
C-H,O=c1c[c]n(Cl)cc1 + [H],473
C-H,O=c1[c]cn(Cl)cc1 + [H],484

### Cc1ccc(CC(O)CO)cc1

bond,radicals formed,enthalpy of homolysis (kJ/mol)
C-C,[CH2]c1ccc(C)cc1 + O[CH]CO,315
C-C,Cc1ccc(C[CH]O)cc1 + [CH2]O,359
C-H,[CH2]c1ccc(CC(O)CO)cc1 + [H],379
C-H,Cc1ccc([CH]C(O)CO)cc1 + [H],380
C-H,Cc1ccc(C[C](O)CO)cc1 + [H],398
C-H,Cc1ccc(CC(O)[CH]O)cc1 + [H],399
C-O,[CH2]C(O)Cc1ccc(C)cc1 + [OH],404
C-O,Cc1ccc(C[CH]CO)cc1 + [OH],412
C-C,[CH3] + OCC(O)Cc1cc[c]cc1,433
C-C,Cc1cc[c]cc1 + [CH2]C(O)CO,438
O-H,Cc1ccc(CC(O)C[O])cc1 + [H],445
O-H,Cc1ccc(CC([O])CO)cc1 + [H],447
C-H,Cc1[c]cc(CC(O)CO)cc1 + [H],471
C-H,Cc1c[c]c(CC(O)CO)cc1 + [H],471